## Computed conformers of CN(C)CC(=O)C(=O)C[C@@H]1CO1 (isolated molecules, atoms numbered as in the SMILES, hydrogens last, machine-learned potential, ±0.1 kcal/mol)

conformer,shape,relative energy (kcal/mol)
1,C1-N2-C4-C5 -71°; N2-C4-C5-O6 -1°; C4-C5-C7-O8 21°; C5-C7-C9-C10 83°; C7-C9-C10-C11 45°,0.00
2,C1-N2-C4-C5 -64°; N2-C4-C5-O6 -4°; C4-C5-C7-O8 26°; C5-C7-C9-C10 82°; C7-C9-C10-C11 46°,0.18
3,C1-N2-C4-C5 71°; N2-C4-C5-O6 0°; C4-C5-C7-O8 26°; C5-C7-C9-C10 87°; C7-C9-C10-C11 44°,0.42
4,C1-N2-C4-C5 165°; N2-C4-C5-O6 4°; C4-C5-C7-O8 -8°; C5-C7-C9-C10 -168°; C7-C9-C10-C11 148°,0.82
5,C1-N2-C4-C5 -166°; N2-C4-C5-O6 -4°; C4-C5-C7-O8 3°; C5-C7-C9-C10 -178°; C7-C9-C10-C11 -94°,0.85